Computed effects of one substituent (gas phase, 298.15 K, from a machine-learned potential, ±0.02 eV)

**Bond dissociation enthalpy**

substituent	molecule	product	bond dissociation enthalpy (eV)
chloro	O=P(O)(O)Oc1cccc(CCl)c1	O=P(O)(O)Oc1cccc([CH]Cl)c1 + [H]	3.742
amino	NCc1cccc(OP(=O)(O)O)c1	N[CH]c1cccc(OP(=O)(O)O)c1 + [H]	3.467
hydroxymethyl	O=P(O)(O)Oc1cccc(CCO)c1	O=P(O)(O)Oc1cccc([CH]CO)c1 + [H]	3.918
vinyl	C=CCc1cccc(OP(=O)(O)O)c1	C=C[CH]c1cccc(OP(=O)(O)O)c1 + [H]	3.509
H	Cc1cccc(OP(=O)(O)O)c1	[CH2]c1cccc(OP(=O)(O)O)c1 + [H]	3.893
trifluoromethyl	O=P(O)(O)Oc1cccc(CC(F)(F)F)c1	O=P(O)(O)Oc1cccc([CH]C(F)(F)F)c1 + [H]	3.992
bromo	O=P(O)(O)Oc1cccc(CBr)c1	O=P(O)(O)Oc1cccc([CH]Br)c1 + [H]	3.822

substituent	molecule	product	bond dissociation enthalpy (eV)
acetoxy	CC(=O)OCNC(=O)NCS(C)(=O)=O	CC(=O)OC[N]C(=O)NCS(C)(=O)=O + [H]	4.667
benzyl	CS(=O)(=O)CNC(=O)NCCc1ccccc1	CS(=O)(=O)CNC(=O)[N]CCc1ccccc1 + [H]	4.461
cyclopropyl	CS(=O)(=O)CNC(=O)NCC1CC1	CS(=O)(=O)CNC(=O)[N]CC1CC1 + [H]	4.533
methyl	CCNC(=O)NCS(C)(=O)=O	CC[N]C(=O)NCS(C)(=O)=O + [H]	4.511
dimethylamino	CN(C)CNC(=O)NCS(C)(=O)=O	CN(C)C[N]C(=O)NCS(C)(=O)=O + [H]	4.681
cyano	CS(=O)(=O)CNC(=O)NCC#N	CS(=O)(=O)CNC(=O)[N]CC#N + [H]	4.557
acetyl	CC(=O)CNC(=O)NCS(C)(=O)=O	CC(=O)C[N]C(=O)NCS(C)(=O)=O + [H]	4.538
formyl	CS(=O)(=O)CNC(=O)NCC=O	CS(=O)(=O)CNC(=O)[N]CC=O + [H]	4.539
phenyl	CS(=O)(=O)CNC(=O)NCc1ccccc1	CS(=O)(=O)CNC(=O)[N]Cc1ccccc1 + [H]	4.502
hydroxymethyl	CS(=O)(=O)CNC(=O)NCCO	CS(=O)(=O)CNC(=O)[N]CCO + [H]	4.573
methylthio	CSCNC(=O)NCS(C)(=O)=O	CSC[N]C(=O)NCS(C)(=O)=O + [H]	4.467
isopropyl	CC(C)CNC(=O)NCS(C)(=O)=O	CC(C)C[N]C(=O)NCS(C)(=O)=O + [H]	4.500
carbamoyl	CS(=O)(=O)CNC(=O)NCC(N)=O	CS(=O)(=O)CNC(=O)[N]CC(N)=O + [H]	4.537
fluoro	CS(=O)(=O)CNC(=O)NCF	CS(=O)(=O)CNC(=O)[N]CF + [H]	4.622
mercapto	CS(=O)(=O)CNC(=O)NCS	CS(=O)(=O)CNC(=O)[N]CS + [H]	4.471
carboxy	CS(=O)(=O)CNC(=O)NCC(=O)O	CS(=O)(=O)CNC(=O)[N]CC(=O)O + [H]	4.593
tert-butyl	CC(C)(C)CNC(=O)NCS(C)(=O)=O	CC(C)(C)C[N]C(=O)NCS(C)(=O)=O + [H]	4.501
chloro	CS(=O)(=O)CNC(=O)NCCl	CS(=O)(=O)CNC(=O)[N]CCl + [H]	4.622
nitro	CS(=O)(=O)CNC(=O)NC[N+](=O)[O-]	CS(=O)(=O)CNC(=O)[N]C[N+](=O)[O-] + [H]	4.715
ethyl	CCCNC(=O)NCS(C)(=O)=O	CCC[N]C(=O)NCS(C)(=O)=O + [H]	4.482
vinyl	C=CCNC(=O)NCS(C)(=O)=O	C=CC[N]C(=O)NCS(C)(=O)=O + [H]	4.528
bromo	CS(=O)(=O)CNC(=O)NCBr	CS(=O)(=O)CNC(=O)[N]CBr + [H]	4.555
acetamido	CC(=O)NCNC(=O)NCS(C)(=O)=O	CC(=O)NC[N]C(=O)NCS(C)(=O)=O + [H]	4.659
hydroxy	CS(=O)(=O)CNC(=O)NCO	CS(=O)(=O)CNC(=O)[N]CO + [H]	4.585
amino	CS(=O)(=O)CNC(=O)NCN	CS(=O)(=O)CNC(=O)[N]CN + [H]	4.557
methylsulfonyl	CS(=O)(=O)CNC(=O)NCS(C)(=O)=O	CS(=O)(=O)C[N]C(=O)NCS(C)(=O)=O + [H]	4.599
trifluoromethyl	CS(=O)(=O)CNC(=O)NCC(F)(F)F	CS(=O)(=O)CNC(=O)[N]CC(F)(F)F + [H]	4.566
aminomethyl	CS(=O)(=O)CNC(=O)NCCN	CS(=O)(=O)CNC(=O)[N]CCN + [H]	4.563
methoxycarbonyl	COC(=O)CNC(=O)NCS(C)(=O)=O	COC(=O)C[N]C(=O)NCS(C)(=O)=O + [H]	4.520
methoxy	COCNC(=O)NCS(C)(=O)=O	COC[N]C(=O)NCS(C)(=O)=O + [H]	4.624
ethynyl	C#CCNC(=O)NCS(C)(=O)=O	C#CC[N]C(=O)NCS(C)(=O)=O + [H]	4.533
H	CNC(=O)NCS(C)(=O)=O	C[N]C(=O)NCS(C)(=O)=O + [H]	4.476

**Proton affinity**

substituent	molecule	product	proton affinity (eV)
ethynyl	C#CCOC(=O)NCCC	C#CC[OH+]C(=O)NCCC	7.913
benzyl	CCCNC(=O)OCCc1ccccc1	CCCNC(=O)[OH+]CCc1ccccc1	8.367
cyclopropyl	CCCNC(=O)OCC1CC1	CCCNC(=O)[OH+]CC1CC1	8.205
hydroxymethyl	CCCNC(=O)OCCO	CCCNC(=O)[OH+]CCO	8.235
vinyl	C=CCOC(=O)NCCC	C=CC[OH+]C(=O)NCCC	8.083
methyl	CCCNC(=O)OCC	CCCNC(=O)[OH+]CC	8.045
formyl	CCCNC(=O)OCC=O	CCCNC(=O)[OH+]CC=O	8.115
H	CCCNC(=O)OC	CCCNC(=O)[OH+]C	7.914
mercapto	CCCNC(=O)OCS	CCCNC(=O)[OH+]CS	7.882
methylthio	CCCNC(=O)OCSC	CCCNC(=O)[OH+]CSC	8.080
phenyl	CCCNC(=O)OCc1ccccc1	CCCNC(=O)[OH+]Cc1ccccc1	8.186
methoxycarbonyl	CCCNC(=O)OCC(=O)OC	CCCNC(=O)[OH+]CC(=O)OC	8.303
ethyl	CCCNC(=O)OCCC	CCCNC(=O)[OH+]CCC	8.067
isopropyl	CCCNC(=O)OCC(C)C	CCCNC(=O)[OH+]CC(C)C	8.109
hydroxy	CCCNC(=O)OCO	CCCNC(=O)[OH+]CO	7.884
acetyl	CCCNC(=O)OCC(C)=O	CCCNC(=O)[OH+]CC(C)=O	8.381
carboxy	CCCNC(=O)OCC(=O)O	CCCNC(=O)[OH+]CC(=O)O	8.107
tert-butyl	CCCNC(=O)OCC(C)(C)C	CCCNC(=O)[OH+]CC(C)(C)C	8.158